**Geometry, calculated (gas phase, Å, at the energy minimum)**

CO[C@@](N)(NC(C)=O)[C@@]1(CCl)[C@@H](N(C)C)NC[C@@H]1C(F)(F)F, C12H22ClF3N4O2:

Rotational constants (GHz): 0.346, 0.225, 0.207

44
C12H22ClF3N4O2
H 0.06 -1.95 1.53
H -2.32 -2.39 -2.24
F -0.35 1.68 4.29
H 0.81 -2.31 -0.53
C 0.97 0.63 0.03
H 1.12 2.51 0.85
H 0.81 0.57 2.43
H -1.96 -0.50 3.02
C -1.33 1.74 0.17
N -1.11 -1.48 -0.81
N 0.84 0.47 -1.40
O 1.63 -0.52 0.57
C -0.45 0.58 0.67
C -2.42 -1.94 -1.25
O 2.48 1.83 -2.23
F -0.26 2.97 2.56
C -0.92 -0.69 2.74
H 3.35 -1.56 0.62
H 3.10 -0.67 -0.90
H 2.19 2.21 -0.39
C -0.19 -2.62 -0.84
H 0.28 1.56 -4.05
H -0.40 -1.09 3.61
H 1.82 0.81 -4.49
H -0.52 -3.44 -0.20
C 1.53 1.08 -2.40
H -2.26 -0.52 0.60
C 1.00 0.78 -3.78
H 0.08 -0.16 -1.65
Cl -2.07 1.52 -1.45
H -3.10 -1.09 -1.33
H -2.85 -2.68 -0.57
C -1.21 -0.80 0.48
H -0.78 2.67 0.11
H -0.13 -2.97 -1.86
C -0.75 1.80 3.02
N -0.90 -1.63 1.64
H 3.57 0.20 0.58
H 0.49 -0.18 -3.83
C -0.26 0.61 2.23
H -2.17 1.87 0.83
N 1.69 1.81 0.40
C 2.99 -0.63 0.19
F -2.08 1.93 3.04

F[C@@H]1C[C@H](c2ccccc2)CO1, C10H11FO:

Rotational constants (GHz): 2.242, 0.570, 0.509

23
C10H11FO
C -0.32 1.12 0.18
C 0.94 -2.47 -0.01
H 0.28 2.65 -1.26
C 0.27 -1.29 -0.31
H -2.25 1.31 1.24
H 0.81 -3.33 -0.64
H 1.40 0.64 2.22
C -1.55 1.68 -1.82
H -2.14 -0.07 0.13
F -1.79 0.48 -2.49
H 2.60 -1.45 2.76
H 0.51 1.01 -1.87
C -1.84 0.96 0.29
C 0.43 -0.16 0.49
H 0.01 1.88 0.88
O -2.39 1.79 -0.74
C 1.79 -2.53 1.09
C -0.13 1.64 -1.26
H 2.31 -3.45 1.32
C 1.27 -0.23 1.60
C 1.95 -1.41 1.90
H -1.77 2.48 -2.52
H -0.39 -1.25 -1.17

O=C(O)n1ncnc1[C@@H](O)c1ccccc1, C10H9N3O3:

Rotational constants (GHz): 0.887, 0.412, 0.381

25
C10H9N3O3
C 0.61 -0.42 -3.14
H 2.01 -2.03 -3.45
C -1.02 0.18 1.37
C -0.50 -0.38 -1.00
N 0.19 0.56 3.21
H -0.80 -0.90 4.31
C -0.29 0.17 -2.26
H -1.12 2.08 -0.44
C -1.52 0.24 -0.05
C 1.31 -1.57 -2.76
N -0.01 0.93 1.91
O 1.72 2.38 2.19
C 0.19 -1.54 -0.63
H 1.62 1.89 3.02
H 0.02 -1.98 0.34
O 0.64 2.37 0.24
C 1.09 -2.13 -1.51
H -0.83 1.06 -2.55
H 0.78 0.01 -4.11
O -1.92 1.54 -0.42
N -1.46 -0.65 2.28
H 1.62 -3.02 -1.21
C 0.80 1.95 1.35
C -0.70 -0.38 3.37
H -2.42 -0.36 -0.05